Computed isomers (gas phase, 298.15 K, ±0.3 kcal/mol)

**C11H10O5**

isomer	relative enthalpy (kcal/mol)
O=C(O)[C@@H]1COC(=O)[C@@H]1Oc1ccccc1	1.0
O=C(O)[C@H]1COC(=O)[C@@H]1Oc1ccccc1	0.0

**C7H9BO2**

isomer	relative enthalpy (kcal/mol)
C#C/C=C/[C@@H]1C[C@@H]1B(O)O	1.4
C#C/C=C\[C@@H]1C[C@@H]1B(O)O	0.8
C#C/C=C/[C@@H]1C[C@H]1B(O)O	0.2
C#C/C=C\[C@@H]1C[C@H]1B(O)O	0.0

**C5H11FOSi**

isomer	relative enthalpy (kcal/mol)
O=CC[C@@H](CF)C[SiH3]	25.2
C=CCCO[SiH2]CF	14.9
C=C(C)CO[SiH2]CF	12.1
C[Si](C)(C)C(=O)CF	0.0